Computed conformers (isolated molecules, atoms numbered as in the SMILES, hydrogens last, ±0.4 kJ/mol)

C[Si](C)(C)c1ccc(Oc2ccccc2)cc1:

{"conformer": "1", "shape": "C1-Si2-C5-C6 -114°; C7-C8-O9-C10 -142°; C8-O9-C10-C11 -143°", "delta_e_kj_per_mol": 0.0}
{"conformer": "2", "shape": "C1-Si2-C5-C6 -59°; C7-C8-O9-C10 -24°; C8-O9-C10-C11 125°", "delta_e_kj_per_mol": 0.1}
{"conformer": "3", "shape": "C1-Si2-C5-C6 -155°; C7-C8-O9-C10 -159°; C8-O9-C10-C11 -127°", "delta_e_kj_per_mol": 0.4}

CC(C)C(=O)C(=O)[N+](=O)[O-]:

{"conformer": "1", "shape": "C1-C2-C4-O5 11°; C2-C4-C6-O7 22°; C4-C6-N8-O9 -111°", "delta_e_kj_per_mol": 0.0}
{"conformer": "2", "shape": "C1-C2-C4-O5 -107°; C2-C4-C6-O7 -83°; C4-C6-N8-O9 -17°", "delta_e_kj_per_mol": 4.9}

17
CC(C)C(=O)C(=O)[N+](=O)[O-] conformer 1, 0.0 kJ/mol
C -0.0793 1.6396 -1.4541
C 0.0177 0.9135 -0.1241
C 1.4682 0.7760 0.3558
C -0.5780 -0.4611 -0.2230
O -0.9014 -1.0373 -1.2292
C -0.8177 -1.1846 1.1117
O -0.9350 -0.7012 2.1876
N -0.9339 -2.6847 0.9310
O -2.0160 -3.2014 1.1102
O 0.1203 -3.2258 0.6418
H 0.4791 1.1063 -2.2215
H 0.3348 2.6416 -1.3577
H -1.1115 1.7201 -1.7882
H -0.5453 1.4441 0.6484
H 1.9020 1.7658 0.4807
H 1.5354 0.2564 1.3102
H 2.0606 0.2326 -0.3797

17
CC(C)C(=O)C(=O)[N+](=O)[O-] conformer 2, 4.9 kJ/mol
C 1.3188 -0.8704 -0.8904
C 0.6903 -0.0104 0.2131
C 1.6191 1.1016 0.6700
C -0.6085 0.5577 -0.2874
O -0.8188 1.7031 -0.5962
C -1.7694 -0.4204 -0.5057
O -1.9910 -1.1147 -1.4330
N -2.7571 -0.3969 0.6845
O -2.2964 0.1115 1.6991
O -3.8475 -0.8946 0.5330
H 1.5730 -0.2516 -1.7503
H 0.6541 -1.6652 -1.2245
H 2.2328 -1.3255 -0.5146
H 0.4357 -0.6590 1.0571
H 1.1678 1.6898 1.4659
H 2.5503 0.6732 1.0362
H 1.8466 1.7717 -0.1566

CN(c1cc(CN)cc(N[Si](C)(C)C)c1)c1nncn1C:

{"conformer": "1", "shape": "C1-N2-C3-C4 -67°; C4-C5-C6-N7 -144°; C5-C6-N7-H28 67°; C8-C9-N10-Si11 -175°; C9-N10-Si11-C12 -65°", "delta_e_kj_per_mol": 0.0}
{"conformer": "2", "shape": "C1-N2-C3-C4 -63°; C4-C5-C6-N7 37°; C5-C6-N7-H28 65°; C8-C9-N10-Si11 -178°; C9-N10-Si11-C12 -65°", "delta_e_kj_per_mol": 0.4}
{"conformer": "3", "shape": "C1-N2-C3-C4 -66°; C4-C5-C6-N7 -87°; C5-C6-N7-H28 -58°; C8-C9-N10-Si11 -176°; C9-N10-Si11-C12 175°", "delta_e_kj_per_mol": 0.8}
{"conformer": "4", "shape": "C1-N2-C3-C4 -73°; C4-C5-C6-N7 -145°; C5-C6-N7-H28 66°; C8-C9-N10-Si11 1°; C9-N10-Si11-C12 180°", "delta_e_kj_per_mol": 3.6}

C/C=C(\OC(F)(F)F)C1CC1:

{"conformer": "1", "shape": "C2-C3-O4-C5 123°; C3-O4-C5-F6 -46°; C2-C3-C9-C10 -90°", "delta_e_kj_per_mol": 0.0}
{"conformer": "2", "shape": "C2-C3-O4-C5 -81°; C3-O4-C5-F6 155°; C2-C3-C9-C10 149°", "delta_e_kj_per_mol": 6.5}

NC(=O)C1=C[C@H]1c1ccncc1:

{"conformer": "1", "shape": "H13-N1-C2-O3 -173°; N1-C2-C4-C5 -167°; C5-C6-C7-C8 -149°", "delta_e_kj_per_mol": 0.0}
{"conformer": "2", "shape": "H13-N1-C2-O3 -6°; N1-C2-C4-C5 10°; C5-C6-C7-C8 -146°", "delta_e_kj_per_mol": 6.4}

CS(=O)(=O)c1ccc(OC(F)(F)F)c2c1CCCC2:

{"conformer": "1", "shape": "C1-S2-C5-C6 103°; C7-C8-O9-C10 -78°; C8-O9-C10-F11 68°", "delta_e_kj_per_mol": 0.0}
{"conformer": "2", "shape": "C1-S2-C5-C6 -101°; C7-C8-O9-C10 1°; C8-O9-C10-F11 -61°", "delta_e_kj_per_mol": 0.7}
{"conformer": "3", "shape": "C1-S2-C5-C6 -112°; C7-C8-O9-C10 -78°; C8-O9-C10-F11 67°", "delta_e_kj_per_mol": 0.7}
{"conformer": "4", "shape": "C1-S2-C5-C6 -112°; C7-C8-O9-C10 1°; C8-O9-C10-F11 -61°", "delta_e_kj_per_mol": 0.9}